## Computed vibrations (gas phase, harmonic)

### CCO[C@H]1CCCC[C@H]1P(C)C, C10H21OP

Frequencies (harmonic, cm-1): 32, 48, 68, 107, 120, 173, 184, 199, 207, 228, 244, 258, 281, 298, 322, 368, 377, 453, 480, 562, 652, 687, 721, 742, 815, 823, 828, 838, 871, 882, 900, 911, 934, 940, 966, 1005, 1026, 1054, 1075, 1095, 1110, 1144, 1156, 1181, 1189, 1215, 1233, 1280, 1300, 1309, 1312, 1323, 1334, 1357, 1363, 1370, 1384, 1395, 1398, 1408, 1441, 1466, 1470, 1479, 1484, 1486, 1489, 1493, 1495, 1505, 1508, 1532, 2986, 2992, 3004, 3015, 3027, 3027, 3032, 3034, 3035, 3040, 3047, 3072, 3077, 3084, 3091, 3112, 3116, 3124, 3128, 3132, 3141
Zero-point energy: 186.8 kcal/mol
Entropy at 298.15 K (vibrations below 60 cm^-1 counted as 60): 499.2 J/(mol K)
Rotational constants (GHz): 0.916, 0.674, 0.466

### CCO[C@H]1CCCC[C@@H]1P(C)C, C10H21OP

Frequencies (harmonic, cm-1): 41, 49, 79, 81, 118, 167, 186, 211, 228, 245, 255, 264, 276, 291, 331, 342, 420, 425, 467, 494, 574, 690, 723, 752, 815, 823, 831, 854, 866, 883, 908, 917, 931, 969, 969, 993, 1059, 1073, 1084, 1117, 1119, 1137, 1156, 1166, 1190, 1217, 1237, 1278, 1294, 1308, 1310, 1318, 1326, 1347, 1370, 1378, 1383, 1388, 1395, 1408, 1444, 1465, 1471, 1476, 1487, 1489, 1492, 1493, 1496, 1507, 1508, 1532, 2960, 2994, 2996, 3010, 3019, 3020, 3024, 3024, 3028, 3034, 3048, 3074, 3079, 3086, 3092, 3105, 3106, 3127, 3129, 3133, 3157
Zero-point energy: 186.8 kcal/mol
Entropy at 298.15 K (vibrations below 60 cm^-1 counted as 60): 500.3 J/(mol K)
Rotational constants (GHz): 0.811, 0.733, 0.414

### CN(CF)N=O, C2H5FN2O

Frequencies (harmonic, cm-1): 86, 129, 149, 324, 386, 398, 489, 745, 875, 1017, 1039, 1070, 1142, 1248, 1352, 1392, 1429, 1454, 1478, 1508, 1520, 1549, 3061, 3096, 3137, 3168, 3172
Zero-point energy: 52.1 kcal/mol
Entropy at 298.15 K (vibrations below 60 cm^-1 counted as 60): 335.8 J/(mol K)
Rotational constants (GHz): 6.969, 2.502, 2.103